Calculated geometry (gas phase, Å, at the energy minimum)

CO[C@]1(NO)C[C@H](SC)CCN1, C7H16N2O2S

Rotational constants (GHz): 1.284, 0.519, 0.468

28
CO[C@]1(NO)C[C@H](SC)CCN1
C 1.7518 3.0164 -0.0031
O -1.6341 -0.8997 1.5109
H -0.6795 -0.7591 -2.7764
H 1.5691 0.3010 -2.4487
H -0.0975 1.1195 0.8433
C -2.4440 0.2643 1.5217
H 0.4225 -1.7837 -1.8490
H -2.7190 0.5618 0.5111
C 1.4906 0.2279 -0.2979
H 0.2584 1.2508 -1.7414
H -1.7912 -1.5975 -0.8648
H 0.9114 0.0157 1.7768
C 0.4408 0.1730 0.8052
H -3.3374 0.0065 2.0834
H 1.0774 3.0508 0.8491
H 2.0808 -0.6902 -0.2612
O -0.7859 -3.2737 0.4686
C -0.1484 -0.8463 -1.8293
C -0.5867 -0.9313 0.5623
H -0.2742 -3.7973 -0.1513
H 2.4620 3.8355 0.0836
H 1.1936 3.1393 -0.9281
C 0.8171 0.3159 -1.6604
S 2.7404 1.5100 -0.0163
H -1.9431 1.0950 2.0236
H 0.2538 -2.2802 1.7750
N -1.1424 -0.8268 -0.7589
N 0.1135 -2.1978 0.7720

CO[C@]1(NO)C[C@@H](SC)CCN1, C7H16N2O2S

Rotational constants (GHz): 1.197, 0.550, 0.460

28
CO[C@]1(NO)C[C@@H](SC)CCN1
H 0.7911 -2.9622 -0.3192
H 1.1680 1.9018 1.7987
H -0.7043 3.4431 0.8781
C 0.1387 -1.7187 1.3116
H -0.1277 -0.1937 2.6686
H -2.3346 -0.3478 2.0718
O 0.0954 2.9925 0.6009
H -0.2578 -0.3035 -3.7239
H -3.3392 0.7276 1.0886
H 0.3576 1.2275 -1.1673
C 0.9537 -1.9493 0.0499
C -0.0675 0.6513 0.8356
H 0.4650 -2.3946 2.1006
H 2.0158 -1.8389 0.2816
N 0.1908 1.9114 1.5294
C 0.8060 -0.0888 -3.6400
H 0.9535 0.9489 -3.3520
H 1.2774 -0.2560 -4.6055
H 1.7671 0.6713 -0.2553
O -1.4337 0.6105 0.4568
H -2.1627 1.4146 2.2312
C 0.7125 0.4808 -0.4617
N 0.3372 -0.3509 1.7841
H -0.9168 -1.9316 1.0995
C 0.5607 -0.9310 -1.0132
S 1.5885 -1.2189 -2.4766
C -2.3552 0.6019 1.5300
H -0.4794 -1.0972 -1.3023

CO[C@@]1(NS(=O)(=O)c2cnc[nH]2)C[C@H](NN)C1, C8H15N5O3S

Rotational constants (GHz): 0.551, 0.424, 0.285

32
CO[C@@]1(NS(=O)(=O)c2cnc[nH]2)C[C@H](NN)C1
O 0.4961 2.0854 1.8526
N 0.1973 -0.1885 1.7625
H 1.7734 -3.8592 0.8542
H 0.0858 3.1421 3.5160
H 1.5824 1.9775 -0.3004
H -0.2513 1.4012 3.6723
O -1.7991 -1.4761 1.0957
O -0.0387 -2.4606 2.5689
H -0.5194 2.5626 -1.4315
H 1.1088 -0.2766 2.1947
N 0.1018 -2.0046 -1.2178
C 0.8356 1.1891 -0.3294
C 1.3344 -3.3293 0.0280
C -0.3073 2.2652 3.0124
H -0.4865 -1.2221 -1.5279
C 0.0714 1.0534 1.0058
H -1.7536 2.2373 0.6604
H 1.2844 0.2604 -0.6773
C -1.2665 1.3434 0.2810
H -1.9712 0.5187 0.2586
H 0.9019 -2.7095 -3.0599
S -0.4330 -1.6660 1.4565
H 0.0507 1.6691 -3.4707
N -0.8785 0.5715 -2.0553
N 1.6621 -3.5881 -1.2735
H -1.3516 2.4384 2.7470
C -0.4922 1.5417 -1.0384
N -0.1344 0.6893 -3.2686
C 0.9082 -2.7722 -1.9849
H -1.8522 0.7032 -2.2997
H 0.7660 0.2508 -3.1149
C 0.3752 -2.3472 0.0834

CO[C@@]1(NS(=O)(=O)c2cnc[nH]2)C[C@@H](NN)C1, C8H15N5O3S

Rotational constants (GHz): 0.930, 0.262, 0.233

32
CO[C@@]1(NS(=O)(=O)c2cnc[nH]2)C[C@@H](NN)C1
H -1.9678 -0.3927 4.0872
C 1.1266 0.8264 -1.2196
H 1.6965 1.4693 -0.5598
H -0.7542 -0.4991 -2.5749
H 0.7518 0.6272 -3.9902
C -1.1234 -0.9308 3.6951
H 2.2617 2.3711 -3.1014
N 1.6206 2.3895 -3.8907
C -0.9463 -2.0320 -0.0605
H 1.7725 0.0931 -1.7031
H 1.2741 3.3351 -3.9762
C -0.8738 0.3527 -1.9047
C 0.1429 1.4532 -2.2503
H 0.7949 -3.4602 3.4770
H -0.6031 -3.0523 0.0784
H -1.7125 0.8293 0.5067
N 0.4989 1.5439 -3.6438
H 1.4793 -1.4967 1.9938
H -0.1985 2.4307 -1.9118
O -0.9017 1.9443 2.6370
H -1.9252 0.6219 -1.8299
S -0.0472 1.0321 1.9584
O 0.2102 -1.2360 -0.2686
N -0.8257 -2.2118 4.0731
C -0.1886 -0.4775 2.7979
C 0.2730 -2.5213 3.4145
C -0.0773 0.0959 -0.6054
H -1.4971 -1.7187 0.8294
N 0.7038 -1.5052 2.6344
N -0.7033 0.8496 0.4710
O 1.3463 1.2617 1.7656
H -1.6076 -1.9925 -0.9286

COC1(Nc2c(Cl)ccc3ccncc23)CCCCC1, C16H19ClN2O

Rotational constants (GHz): 0.417, 0.285, 0.192

39
COC1(Nc2c(Cl)ccc3ccncc23)CCCCC1
H -2.1486 -2.0794 -1.6106
H -1.2209 -0.8075 0.3095
H -3.2388 2.2201 0.7023
C 2.1859 -0.8584 -0.0295
C 1.0164 0.7019 3.6811
H 3.0572 -2.7978 3.1184
H -0.8787 1.0167 -4.3054
Cl -0.1812 2.8807 2.6504
H -0.0784 2.3491 -2.3290
N 0.4179 1.4279 0.0614
H 0.7846 1.1706 4.6261
H -1.9382 1.2540 1.4087
C -0.9201 -0.5666 -0.7112
H -0.6205 -1.2564 -3.3740
C -1.2491 0.8007 -3.3025
H -2.9222 -0.5047 -1.5260
C 2.0139 -1.0511 2.3743
H -3.1700 0.4758 0.3921
H -0.0054 -1.1222 -0.9066
C 3.1813 -2.6381 0.9958
C -1.5288 -0.6896 -3.1472
C -0.6405 0.9267 -0.8447
H 0.2214 2.4070 0.2239
C -0.2286 1.2698 -2.2727
H 0.7374 0.7965 -2.4600
H -2.1754 1.3612 -3.1695
C 0.6080 1.3436 2.4951
H 3.7638 -3.5398 0.8676
C 1.6390 -0.3785 1.1893
C 0.8277 0.8002 1.2395
H 1.9573 -1.0106 4.5378
C 1.6686 -0.5001 3.6299
C 2.7777 -2.2340 2.2390
H 2.0189 -0.2849 -0.9319
C -2.5727 1.3789 0.5320
O -1.8225 1.6921 -0.6280
N 2.9282 -1.9359 -0.1409
C -1.9746 -1.0088 -1.7244
H -2.2898 -1.0093 -3.8601

CO[C@]1(Nc2cccs2)CSC[C@H](NC(=O)c2ccco2)C1, C15H18N2O3S2

Rotational constants (GHz): 0.650, 0.103, 0.100

40
CO[C@]1(Nc2cccs2)CSC[C@H](NC(=O)c2ccco2)C1
N 1.6072 -0.6365 1.4853
H -0.5390 3.1489 -0.3889
H -0.5136 0.9552 1.0739
C -1.2488 0.4532 -0.8579
H -0.9739 -1.4802 1.9312
C -1.5786 -0.1049 -3.2296
C -0.4904 -1.8483 1.0278
O 0.3466 0.2083 3.1886
H 1.0079 -1.2572 -0.3613
C 4.2466 0.3338 5.0542
C 2.6561 -0.0151 3.5360
S -1.7235 -2.1996 -0.2409
H -0.8926 -2.0041 -3.9773
H -4.0589 0.4420 -5.6698
C 1.4263 -0.1333 2.7314
C -3.2458 0.1129 -5.0458
H -3.1322 -0.5396 -1.1602
C -2.5173 -1.0338 -5.1420
H -0.0429 -0.6392 -2.1068
N -0.6904 0.1330 -2.1709
C 0.5276 -0.8315 0.5223
S -2.7754 1.0574 -3.6882
H -0.4460 2.6046 -2.0854
C 2.8484 0.4605 4.7925
C -1.5613 -1.1646 -4.0955
H 0.0039 -2.7923 1.2535
H 5.7939 -0.4874 3.6664
H 4.7741 0.6075 5.9500
O 3.8398 -0.4306 2.9954
C -0.1113 0.5140 0.1621
H -2.7651 -0.1781 0.5331
C -2.3418 -0.5179 -0.4119
H 0.6709 1.1709 -0.2193
C -1.1171 2.8202 -1.2537
C 4.7927 -0.2090 3.9377
O -1.9217 1.6921 -0.9401
H -2.6673 -1.7712 -5.9149
H 2.5422 -0.8967 1.2259
H -1.8072 3.6084 -1.5404
H 2.0779 0.8485 5.4334